Computed enthalpies of isomers (isolated molecules, 298.15 K)

C11H20O2 (±1 kJ/mol)

isomer,relative enthalpy (kJ/mol)
C=C[C@@H](CCO)OC/C=C/C(C)C,0.0
C=C[C@@H](CCO)OC/C=C\C(C)C,5.0

C19H25NO (±4 kJ/mol)

isomer,relative enthalpy (kJ/mol)
O[C@@H](c1ccc2cc[nH]c2c1)[C@@H]1CCC[C@@H]2CCCC[C@H]21,0.0
CC(C)(C)[C@@]1(CCO)CCCc2cc3ncccc3cc21,47.2
CN(CCCc1ccc2ccccc2c1)[C@@H]1CC[C@H](O)C1,83.5
c1cc2ccc(CCC[C@@H]3CCCCCCO3)cc2cn1,93.7
CO[C@@H]1CCCN([C@H](C)c2ccc3ccccc3c2)CC1,120.4
C=Cc1cccc(/C=C/[C@@H]2CC[C@@H]3OCCCC[C@@]23N)c1,175.1
OCCc1cccc(C#C[C@@H]2CC[C@H]3CCNC[C@@H]3C2)c1,193.6

C14H15N5S (±4 kJ/mol)

isomer,relative enthalpy (kJ/mol)
Cn1cc([C@@H](Cc2ccccc2)Nc2cnsc2)nn1,0.0
C#C[C@@H]1Cc2nnc(N(C)[C@H]3SCC[C@@H]3C#N)nc2C1,157.2